# Computed reaction thermochemistry (gas phase, 298.15 K, ±0.7 kcal/mol)

reaction: heat of reaction (kcal/mol)
CC(=O)C1CC(=O)N(N(C)C)C1 + C = CC + CN(C)N1CC(C=O)CC1=O: 9.8